# Heats of reaction (computed, isolated molecules, 298.15 K, from a machine-learned potential, ±0.03 eV)

reaction: type | ΔH (eV) | ΔG (eV)
- COCCC=Cc1ccccc1 + water, O ⇌ COCCC(O)Cc1ccccc1: addition of water to the C=C bond | -0.422 | 0.115
- COCCC=Cc1ccccc1 + hydrogen, [H][H] ⇌ COCCCCc1ccccc1: hydrogenation of the C=C bond | -1.127 | -0.724
- COCCC=Cc1ccccc1 + bromine, BrBr ⇌ COCCC(Br)C(Br)c1ccccc1: addition of bromine to the C=C bond | -1.170 | -0.637
- COCCC=Cc1ccccc1 + hydrogen bromide, Br ⇌ COCCCC(Br)c1ccccc1: addition of hydrogen bromide to the C=C bond | -0.648 | -0.145
- O=C(OCC(F)(F)F)c1cccc(Cl)c1 + chlorine, ClCl ⇌ O=C(OCC(F)(F)F)c1cccc(Cl)c1Cl + hydrogen chloride, Cl: chlorination of the aromatic ring | -0.937 | -0.904
- O=C(OCC(F)(F)F)c1cccc(Cl)c1 + water, O ⇌ O=C(O)c1cccc(Cl)c1 + OCC(F)(F)F: hydrolysis of the C(=O)-O bond | 0.078 | -0.002
- O=C(OCC(F)(F)F)c1cccc(Cl)c1 + chlorine, ClCl ⇌ O=C(OCC(F)(F)F)c1cc(Cl)ccc1Cl + hydrogen chloride, Cl: chlorination of the aromatic ring | -1.011 | -0.985
- O=C(OCC(F)(F)F)c1cccc(Cl)c1 + nitric acid, O[N+](=O)[O-] ⇌ O=C(OCC(F)(F)F)c1cccc(Cl)c1[N+](=O)[O-] + water, O: nitration of the aromatic ring with nitric acid | -0.801 | -0.730
- CC(=O)NCCCCC(N)=O + water, O ⇌ acetic acid, CC(=O)O + NCCCCC(N)=O: hydrolysis of the C(=O)-N bond | 0.369 | 0.325
- CC(=O)NCCCCC(N)=O + chlorine, ClCl ⇌ CC(=O)NC(Cl)CCCC(N)=O + hydrogen chloride, Cl: chlorination of a saturated carbon | -1.399 | -1.338
- CC(=O)NCCCCC(N)=O + methane, C ⇌ ethane, CC + NC(=O)CCCCNC=O: exchange of groups with methane | 0.367 | 0.377
- CC(=O)NCCCCC(N)=O + chlorine, ClCl ⇌ NC(=O)CCCCNC(=O)CCl + hydrogen chloride, Cl: chlorination of a saturated carbon | -1.161 | -1.086
- O=NCCB(O)O + chlorine, ClCl ⇌ O=NC(Cl)CB(O)O + hydrogen chloride, Cl: chlorination of a saturated carbon | -1.207 | -1.198
- O=NCCB(O)O + methane, C ⇌ CB(O)O + CCN=O: exchange of groups with methane | 0.093 | -0.029
- O=NCCB(O)O + chlorine, ClCl ⇌ O=NCC(Cl)B(O)O + hydrogen chloride, Cl: chlorination of a saturated carbon | -1.204 | -1.193
- O=NCCB(O)O + methane, C ⇌ CCB(O)O + CN=O: exchange of groups with methane | 0.271 | 0.158
- FN1CCC(Cl)C1 ⇌ FN1CC=CC1 + hydrogen chloride, Cl: loss of hydrogen chloride | 0.751 | 0.284
- FN1CCC(Cl)C1 + chlorine, ClCl ⇌ FN1CCC(Cl)C1Cl + hydrogen chloride, Cl: chlorination of a saturated carbon | -1.132 | -1.099
- FN1CCC(Cl)C1 + chlorine, ClCl ⇌ FN1CC(Cl)CC1Cl + hydrogen chloride, Cl: chlorination of a saturated carbon | -1.217 | -1.188
- FN1CCC(Cl)C1 ⇌ FN1C=CCC1 + hydrogen chloride, Cl: loss of hydrogen chloride | 0.611 | 0.147
- FCCOc1ccccc1 + nitric acid, O[N+](=O)[O-] ⇌ O=[N+]([O-])c1ccc(OCCF)cc1 + water, O: nitration of the aromatic ring with nitric acid | -1.360 | -1.293
- FCCOc1ccccc1 + methane, C ⇌ CCF + anisole, COc1ccccc1: exchange of groups with methane | 0.141 | 0.059
- FCCOc1ccccc1 + chlorine, ClCl ⇌ FCC(Cl)Oc1ccccc1 + hydrogen chloride, Cl: chlorination of a saturated carbon | -1.371 | -1.332
- FCCOc1ccccc1 + chlorine, ClCl ⇌ FCCOc1cccc(Cl)c1 + hydrogen chloride, Cl: chlorination of the aromatic ring | -1.279 | -1.257